Tautomeric equilibria (computed, gas phase, 298.15 K, machine-learned potential, ±0.02 eV)

tautomer A,tautomer B,ΔH (A to B) (eV),ΔG (A to B) (eV),B at equilibrium (%)
N#Cc1cc[nH]c(=N)n1,N#Cc1ccnc(N)n1,-0.792,-0.789,>99
N#Cc1ccnc(=N)[nH]1,N#Cc1ccnc(N)n1,-1.096,-1.080,>99
O=C1NC(O)=C(CCO)C1C1CCC1,O=C1NC(=O)C(C2CCC2)C1CCO,-0.867,-0.848,>99
OCCC1C(O)=NC(O)=C1C1CCC1,O=C1NC(=O)C(C2CCC2)C1CCO,-1.489,-1.463,>99
OCCC1=C(O)N=C(O)C1C1CCC1,O=C1NC(=O)C(C2CCC2)C1CCO,-1.417,-1.409,>99
O=C1NC(O)=C(C2CCC2)C1CCO,O=C1NC(=O)C(C2CCC2)C1CCO,-1.035,-1.025,>99
C=C(O)Oc1cc(C(F)(F)F)n[nH]1,CC(=O)Oc1cc(C(F)(F)F)n[nH]1,-1.210,-1.222,>99
C=C(O)Oc1cc(C(F)(F)F)[nH]n1,CC(=O)Oc1cc(C(F)(F)F)n[nH]1,-1.074,-1.106,>99
CC(=O)Oc1cc(C(F)(F)F)[nH]n1,CC(=O)Oc1cc(C(F)(F)F)n[nH]1,-0.036,-0.029,76
C1N=C2NNN=C2CS1,C1Nc2n[nH]nc2CS1,-0.911,-0.913,>99
C1Nc2nn[nH]c2CS1,C1Nc2n[nH]nc2CS1,-0.227,-0.227,>99
C1Nc2[nH]nnc2CS1,C1Nc2n[nH]nc2CS1,-0.258,-0.257,>99
OC(=CS)NCCc1ccccc1,O=C(CS)NCCc1ccccc1,-0.889,-0.888,>99
OC(CS)=NCCc1ccccc1,O=C(CS)NCCc1ccccc1,-0.710,-0.687,>99
OC(C=S)NCCc1ccccc1,O=C(CS)NCCc1ccccc1,-1.391,-1.371,>99
OC1=CCC(c2ccccc2)CC1=C(O)O,O=C(O)C1CC(c2ccccc2)CCC1=O,-1.087,-1.069,>99
O=C(O)C1=C(O)CCC(c2ccccc2)C1,O=C(O)C1CC(c2ccccc2)CCC1=O,0.152,0.140,<1
O=C(O)C1CC(c2ccccc2)CC=C1O,O=C(O)C1CC(c2ccccc2)CCC1=O,-0.372,-0.366,>99